Calculated bonds broken and formed (gas phase, 298.15 K, bond dissociation enthalpies in kJ/mol, machine-learned potential, ±2 kJ/mol)

Cc1ccc(C(O)C(O)C=O)cc1 + N → NO + Cc1ccc(C(O)CC=O)cc1
Broken: O-C in Cc1ccc(C(O)C(O)C=O)cc1 377, N-H in N 449
Formed: O-N in NO 266, C-H in Cc1ccc(C(O)CC=O)cc1 390
ΔH = 826 - 656 = 170 kJ/mol